## Computed geometry (gas phase, Å, at the energy minimum)

26
C10H10N4OS
H -1.67 0.74 1.34
N -0.33 -1.07 2.66
C -0.69 0.57 0.88
H 0.37 0.87 2.69
H -3.84 1.97 -3.05
C 0.26 0.07 1.96
C -2.46 1.15 -1.53
H -0.35 1.52 0.47
C -3.01 0.01 -3.46
N 2.05 0.54 0.34
S -1.95 -1.08 -2.69
O -0.28 -1.48 -0.28
H -3.45 -0.24 -4.41
H -0.37 -1.84 2.01
H 3.62 0.81 -0.95
N 2.40 -1.06 2.07
C -0.85 -0.40 -0.26
C 1.65 -0.18 1.41
H 5.05 -0.92 0.21
N 3.63 -1.31 1.64
C -3.20 1.16 -2.73
C 3.26 0.27 -0.09
C 4.06 -0.68 0.55
H -2.47 1.95 -0.80
H 0.30 -1.36 3.39
C -1.73 -0.01 -1.37
SMILES: N[C@H](CC(=O)c1cccs1)c1nccnn1

29
C12H13NO3
C 3.53 -3.38 1.31
C -1.26 1.24 -0.14
C -2.40 2.01 -2.14
C -1.74 2.37 0.53
C 0.07 -0.87 0.13
C -0.44 0.29 0.59
H -1.26 0.22 -2.04
H -2.89 4.18 0.42
H 3.60 -1.26 1.21
O 1.14 -1.48 2.18
C 2.06 -3.73 1.17
H -2.65 1.88 -3.18
H -4.11 3.77 -2.94
H 1.64 -3.81 2.17
O 4.24 -4.15 1.91
H 3.75 -2.05 -0.35
H -4.20 4.68 -1.54
C -1.61 1.08 -1.49
N -3.62 4.10 -2.13
C 4.04 -2.11 0.69
C 0.88 -1.71 1.03
H -1.49 2.52 1.57
C -2.53 3.31 -0.11
H 5.12 -2.08 0.79
H -0.08 -1.22 -0.88
O 1.31 -2.82 0.38
C -2.87 3.14 -1.46
H -0.23 0.53 1.63
H 1.99 -4.69 0.67
SMILES: CC(=O)COC(=O)/C=C/c1ccc(N)cc1